# Proton affinities, computed (isolated molecules, 298.15 K, machine-learned potential, ±2 kJ/mol)

## CN(C)CNS(=O)(=O)CC(=O)O

ion formed                   atom  proton affinity (kJ/mol)
C[NH+](C)CNS(=O)(=O)CC(=O)O  N     969

## C=CN1CCN(C(=O)OC)CC1

ion formed                atom  proton affinity (kJ/mol)
C=C[NH+]1CCN(C(=O)OC)CC1  N     917
C=CN1CCN(C(=[OH+])OC)CC1  O     877
C=CN1CCN(C(=O)[OH+]C)CC1  O     763